Computed enthalpies of isomers of C3H9N3O2S (gas phase, 298.15 K, ±0.8 kJ/mol)

| isomer | ΔH relative to the lowest isomer listed (kJ/mol) |
| --- | --- |
| NN[C@H]1OCS[C@H]1NO | 0.0 |
| NN[C@H]1OCS[C@@H]1NO | 0.8 |